# Conformers, calculated (gas phase, atoms numbered as in the SMILES, hydrogens last, ±0.4 kJ/mol)

## CN(C)[C@@H]1C[C@@H]([Si](C)(C)C)c2c[nH]nc21

conformer: shape | energy above the lowest (kJ/mol)
1: C1-N2-C4-C5 63°; C5-C6-Si7-C8 -178° | 0.0
2: C1-N2-C4-C5 166°; C5-C6-Si7-C8 -58° | 3.8
3: C1-N2-C4-C5 63°; C5-C6-Si7-C8 53° | 6.0
4: C1-N2-C4-C5 -71°; C5-C6-Si7-C8 -177° | 6.2

## CCOC(=O)NCC(C)(C)C

1: C1-C2-O3-C4 -82°; C2-O3-C4-O5 -4°; O3-C4-N6-C7 -180°; C4-N6-C7-C8 100°; N6-C7-C8-C9 60° | 0.0
2: C1-C2-O3-C4 82°; C2-O3-C4-O5 3°; O3-C4-N6-C7 -177°; C4-N6-C7-C8 100°; N6-C7-C8-C9 60° | 0.3
3: C1-C2-O3-C4 -180°; C2-O3-C4-O5 0°; O3-C4-N6-C7 -179°; C4-N6-C7-C8 100°; N6-C7-C8-C9 179° | 0.6
4: C1-C2-O3-C4 124°; C2-O3-C4-O5 -1°; O3-C4-N6-C7 179°; C4-N6-C7-C8 -100°; N6-C7-C8-C9 60° | 4.0
5: C1-C2-O3-C4 82°; C2-O3-C4-O5 4°; O3-C4-N6-C7 6°; C4-N6-C7-C8 97°; N6-C7-C8-C9 -62° | 6.0

## O=C/C=N/C(=O)CB(O)O

1: O1-C2-C3-N4 179°; C3-N4-C5-O6 -69°; N4-C5-C7-B8 141°; C5-C7-B8-O9 -159°; C7-B8-O9-H15 -178°; hydrogen bond O10-H···O6 1.95 Å | 0.0
2: O1-C2-C3-N4 179°; C3-N4-C5-O6 -48°; N4-C5-C7-B8 61°; C5-C7-B8-O9 146°; C7-B8-O9-H15 178°; hydrogen bond O10-H···N4 2.06 Å | 3.2
3: O1-C2-C3-N4 -178°; C3-N4-C5-O6 70°; N4-C5-C7-B8 85°; C5-C7-B8-O9 171°; C7-B8-O9-H15 -1° | 12.0

## O=C/C=N\C(=O)CB(O)O

1: O1-C2-C3-N4 178°; C3-N4-C5-O6 -76°; N4-C5-C7-B8 134°; C5-C7-B8-O9 -157°; C7-B8-O9-H15 -178°; hydrogen bond O10-H···O6 1.96 Å | 0.0
2: O1-C2-C3-N4 -180°; C3-N4-C5-O6 80°; N4-C5-C7-B8 150°; C5-C7-B8-O9 -157°; C7-B8-O9-H15 -178°; hydrogen bond O10-H···O6 1.94 Å | 0.0
3: O1-C2-C3-N4 -178°; C3-N4-C5-O6 -68°; N4-C5-C7-B8 -79°; C5-C7-B8-O9 10°; C7-B8-O9-H15 180° | 9.9

## CS[C@@H]1CC[C@H](OC(F)(F)F)C1=O

1: C1-S2-C3-C4 178°; C5-C6-O7-C8 94°; C6-O7-C8-F9 -58° | 0.0
2: C1-S2-C3-C4 179°; C5-C6-O7-C8 165°; C6-O7-C8-F9 88° | 8.1
3: C1-S2-C3-C4 -177°; C5-C6-O7-C8 171°; C6-O7-C8-F9 61° | 9.5
4: C1-S2-C3-C4 74°; C5-C6-O7-C8 158°; C6-O7-C8-F9 -177° | 11.8

## C[C@@H]1C[C@@H](Br)[C@@H]1O[C@H]1CNC[C@@H]2CCCC[C@@H]21

1: C4-C6-O7-C8 79°; C6-O7-C8-C9 86° | 0.0
2: C4-C6-O7-C8 66°; C6-O7-C8-C9 71° | 0.4
3: C4-C6-O7-C8 81°; C6-O7-C8-C9 147° | 1.1
4: C4-C6-O7-C8 158°; C6-O7-C8-C9 76° | 3.0
5: C4-C6-O7-C8 150°; C6-O7-C8-C9 63° | 3.5